# Calculated conformers of NCc1ccc(-c2ccc(Cl)cc2)cc1 (isolated molecules, atoms numbered as in the SMILES, hydrogens last, from a machine-learned potential, ±0.1 kcal/mol)

conformer,shape,ΔE (kcal/mol)
1,H16-N1-C2-C3 66°; N1-C2-C3-C4 41°; C5-C6-C7-C8 142°,0.00
2,H16-N1-C2-C3 58°; N1-C2-C3-C4 -91°; C5-C6-C7-C8 -38°,0.12